Conformers (computed, isolated molecules, atoms numbered as in the SMILES, hydrogens last, from a machine-learned potential, ±0.1 kcal/mol):

CC(C)[C@@H]1CC[C@H](C(C)C)[C@H](C2CC2)C1

conformer	shape	relative energy (kcal/mol)
1	C1-C2-C4-C5 68°; C6-C7-C8-C9 150°; C7-C11-C12-C13 147°; C2 on C4 equatorial; C8 on C7 axial; C12 on C11 equatorial	0.00
2	C1-C2-C4-C5 -70°; C6-C7-C8-C9 150°; C7-C11-C12-C13 147°; C2 on C4 equatorial; C8 on C7 axial; C12 on C11 equatorial	0.02
3	C1-C2-C4-C5 -69°; C6-C7-C8-C9 162°; C7-C11-C12-C13 -110°; C2 on C4 equatorial; C8 on C7 axial; C12 on C11 equatorial	1.75
4	C1-C2-C4-C5 -167°; C6-C7-C8-C9 -87°; C7-C11-C12-C13 76°; C2 on C4 equatorial; C8 on C7 axial; C12 on C11 equatorial	2.42
5	C1-C2-C4-C5 -65°; C6-C7-C8-C9 -88°; C7-C11-C12-C13 146°; C2 on C4 equatorial; C8 on C7 axial; C12 on C11 equatorial	2.44

NS(=O)(=O)[C@@H]1[C@@H]2CCCC[C@@H]2NCCC[C@H]1NCc1ccccn1

conformer	shape	relative energy (kcal/mol)
1	H25-N1-S2-O3 171°; N1-S2-C5-C6 -169°; C15-C16-N17-C18 -61°; C16-N17-C18-C19 -53°; N17-C18-C19-C20 129°; C5 on C6 equatorial; N12 on C11 axial; hydrogen bond N1-H···N17 2.20 Å; hydrogen bond N17-H···O4 2.19 Å	0.00
2	H25-N1-S2-O3 131°; N1-S2-C5-C6 -60°; C15-C16-N17-C18 -151°; C16-N17-C18-C19 70°; N17-C18-C19-C20 33°; C5 on C6 equatorial; N12 on C11 axial; hydrogen bond N17-H···O4 2.22 Å	2.33
3	H25-N1-S2-O3 94°; N1-S2-C5-C6 86°; C15-C16-N17-C18 -70°; C16-N17-C18-C19 -50°; N17-C18-C19-C20 143°; C5 on C6 equatorial; N12 on C11 axial; hydrogen bond N1-H···N24 2.02 Å; hydrogen bond N17-H···O3 1.98 Å	3.08
4	H25-N1-S2-O3 127°; N1-S2-C5-C6 -60°; C15-C16-N17-C18 -67°; C16-N17-C18-C19 100°; N17-C18-C19-C20 52°; C5 on C6 equatorial; N12 on C11 axial; hydrogen bond N17-H···O4 1.95 Å	3.91
5	H25-N1-S2-O3 104°; N1-S2-C5-C6 79°; C15-C16-N17-C18 -54°; C16-N17-C18-C19 -166°; N17-C18-C19-C20 -167°; C5 on C6 equatorial; N12 on C11 axial	5.93

NS(=O)(=O)[C@@H]1[C@@H]2CCCC[C@H]2NCCC[C@@H]1NCc1ccccn1

conformer	shape	relative energy (kcal/mol)
1	H25-N1-S2-O3 41°; N1-S2-C5-C6 -153°; C15-C16-N17-C18 153°; C16-N17-C18-C19 -170°; N17-C18-C19-C20 -126°; C5 on C6 equatorial; N12 on C11 equatorial; hydrogen bond N1-H···N17 2.30 Å; hydrogen bond N12-H···O4 2.07 Å	0.00
2	H25-N1-S2-O3 143°; N1-S2-C5-C6 54°; C15-C16-N17-C18 67°; C16-N17-C18-C19 70°; N17-C18-C19-C20 57°; C5 on C6 equatorial; N12 on C11 equatorial; hydrogen bond N1-H···N12 2.03 Å; hydrogen bond N17-H···O3 2.18 Å	3.23
3	H25-N1-S2-O3 21°; N1-S2-C5-C6 -160°; C15-C16-N17-C18 16°; C16-N17-C18-C19 -71°; N17-C18-C19-C20 142°; C5 on C6 equatorial; N12 on C11 equatorial; hydrogen bond N1-H···N24 2.02 Å; hydrogen bond N12-H···O4 2.01 Å	3.68
4	H25-N1-S2-O3 -10°; N1-S2-C5-C6 -42°; C15-C16-N17-C18 61°; C16-N17-C18-C19 174°; N17-C18-C19-C20 73°; C5 on C6 equatorial; N12 on C11 equatorial	4.28
5	H25-N1-S2-O3 142°; N1-S2-C5-C6 54°; C15-C16-N17-C18 80°; C16-N17-C18-C19 -64°; N17-C18-C19-C20 -77°; C5 on C6 equatorial; N12 on C11 equatorial; hydrogen bond N1-H···N12 2.01 Å; hydrogen bond N17-H···O3 2.20 Å	5.30